Electron affinities of radicals, calculated (gas phase, 298.15 K, ±2 kJ/mol)

radical	anion	electron affinity (kJ/mol)
[C]#Cc1cscc1SC	[C-]#Cc1cscc1SC	319